# Computed conformers (isolated molecules, atoms numbered as in the SMILES, hydrogens last, from a machine-learned potential, ±0.1 kcal/mol)

## CC(C)/C=C/[C@@H]1C[C@@H]1N(C)C

conformer  shape                                                     energy above the lowest (kcal/mol)
1          C1-C2-C4-C5 -121°; C4-C5-C6-C7 -147°; C7-C8-N9-C10 -154°  0.00
2          C1-C2-C4-C5 1°; C4-C5-C6-C7 -142°; C7-C8-N9-C10 -154°     0.22
3          C1-C2-C4-C5 2°; C4-C5-C6-C7 -144°; C7-C8-N9-C10 -154°     0.23
4          C1-C2-C4-C5 121°; C4-C5-C6-C7 6°; C7-C8-N9-C10 -153°      2.04
5          C1-C2-C4-C5 120°; C4-C5-C6-C7 -17°; C7-C8-N9-C10 -155°    2.13

## CC(C)/C=C/[C@@H]1C[C@H]1N(C)C

conformer  shape                                                   energy above the lowest (kcal/mol)
1          C1-C2-C4-C5 -119°; C4-C5-C6-C7 -17°; C7-C8-N9-C10 154°  0.00
2          C1-C2-C4-C5 -119°; C4-C5-C6-C7 97°; C7-C8-N9-C10 154°   0.33
3          C1-C2-C4-C5 2°; C4-C5-C6-C7 -21°; C7-C8-N9-C10 -84°     0.35
4          C1-C2-C4-C5 122°; C4-C5-C6-C7 97°; C7-C8-N9-C10 -84°    0.71
5          C1-C2-C4-C5 125°; C4-C5-C6-C7 22°; C7-C8-N9-C10 -82°    0.87

## CC(C)/C=C\[C@@H]1C[C@H]1N(C)C

conformer  shape                                                   energy above the lowest (kcal/mol)
1          C1-C2-C4-C5 131°; C4-C5-C6-C7 -150°; C7-C8-N9-C10 153°  0.00
2          C1-C2-C4-C5 119°; C4-C5-C6-C7 121°; C7-C8-N9-C10 153°   1.53
3          C1-C2-C4-C5 -120°; C4-C5-C6-C7 -73°; C7-C8-N9-C10 153°  1.66
4          C1-C2-C4-C5 -63°; C4-C5-C6-C7 -147°; C7-C8-N9-C10 153°  2.58
5          C1-C2-C4-C5 119°; C4-C5-C6-C7 36°; C7-C8-N9-C10 153°    2.97

## C1CC[C@@]23SCCC[C@@H]2C[C@H]3C1

conformer  shape                    energy above the lowest (kcal/mol)
1          differs in other angles  0.00
2          differs in other angles  1.15
3          differs in other angles  2.01

## C1CC[C@@]23SCCC[C@H]2C[C@@H]3C1

conformer  shape                                                                                                                   energy above the lowest (kcal/mol)
1          differs in other angles                                                                                                 0.00
2          S5 on C4 axial; C9 on C4 equatorial; C10 on C11 equatorial; C3 on C4 axial; C11 on C4 equatorial; C10 on C9 equatorial  0.79
3          differs in other angles                                                                                                 1.16
4          differs in other angles                                                                                                 1.51

## C1CC[C@@]23SCCC[C@H]2C[C@H]3C1

conformer  shape                    energy above the lowest (kcal/mol)
1          differs in other angles  0.00
2          differs in other angles  2.34